## Tautomeric equilibria, calculated (gas phase, 298.15 K, machine-learned potential, ±3 kJ/mol)

{"tautomer_a": "N#CCCC(=O)C(O)Oc1ccccc1", "tautomer_b": "N#CCCC(O)C(=O)Oc1ccccc1", "delta_h_a_to_b_kj_per_mol": -46, "delta_g_a_to_b_kj_per_mol": -45, "b_at_equilibrium": ">99"}
{"tautomer_a": "N#CCCC(=O)C(O)Oc1ccccc1", "tautomer_b": "N#CCCC(O)=C(O)Oc1ccccc1", "delta_h_a_to_b_kj_per_mol": 40, "delta_g_a_to_b_kj_per_mol": 43, "b_at_equilibrium": "<1"}
{"tautomer_a": "N#CCCC(=O)C(O)Oc1ccccc1", "tautomer_b": "N#CCC=C(O)C(O)Oc1ccccc1", "delta_h_a_to_b_kj_per_mol": 40, "delta_g_a_to_b_kj_per_mol": 43, "b_at_equilibrium": "<1"}
{"tautomer_a": "N#Cc1ccc(C(O)C(=O)CS)cc1", "tautomer_b": "N#Cc1ccc(C(=O)C(O)CS)cc1", "delta_h_a_to_b_kj_per_mol": -7, "delta_g_a_to_b_kj_per_mol": -5, "b_at_equilibrium": 87}
{"tautomer_a": "N#Cc1ccc(C(O)C(=O)CS)cc1", "tautomer_b": "N#Cc1ccc(C(O)C(O)C=S)cc1", "delta_h_a_to_b_kj_per_mol": 50, "delta_g_a_to_b_kj_per_mol": 53, "b_at_equilibrium": "<1"}
{"tautomer_a": "N#Cc1ccc(C(O)C(=O)CS)cc1", "tautomer_b": "N#Cc1ccc(C(O)C(O)=CS)cc1", "delta_h_a_to_b_kj_per_mol": 32, "delta_g_a_to_b_kj_per_mol": 33, "b_at_equilibrium": "<1"}
{"tautomer_a": "N#Cc1ccc(C(O)C(=O)CS)cc1", "tautomer_b": "N#Cc1ccc(C(O)=C(O)CS)cc1", "delta_h_a_to_b_kj_per_mol": 32, "delta_g_a_to_b_kj_per_mol": 33, "b_at_equilibrium": "<1"}
{"tautomer_a": "N#Cc1ccc(CC(=O)C(N)O)cc1", "tautomer_b": "N#Cc1ccc(CC(O)C(=N)O)cc1", "delta_h_a_to_b_kj_per_mol": -8, "delta_g_a_to_b_kj_per_mol": -5, "b_at_equilibrium": 89}
{"tautomer_a": "N#Cc1ccc(CC(=O)C(N)O)cc1", "tautomer_b": "N#Cc1ccc(CC(O)=C(N)O)cc1", "delta_h_a_to_b_kj_per_mol": 41, "delta_g_a_to_b_kj_per_mol": 41, "b_at_equilibrium": "<1"}
{"tautomer_a": "N#Cc1ccc(CC(=O)C(N)O)cc1", "tautomer_b": "N#Cc1ccc(C=C(O)C(N)O)cc1", "delta_h_a_to_b_kj_per_mol": 29, "delta_g_a_to_b_kj_per_mol": 30, "b_at_equilibrium": "<1"}
{"tautomer_a": "N#Cc1ccc(CC(=O)C(N)O)cc1", "tautomer_b": "N#Cc1ccc(CC(O)C(N)=O)cc1", "delta_h_a_to_b_kj_per_mol": -63, "delta_g_a_to_b_kj_per_mol": -61, "b_at_equilibrium": ">99"}
{"tautomer_a": "NC(=O)C(O)C(=O)CC1CCC1", "tautomer_b": "NC(O)=C(O)C(O)C=C1CCC1", "delta_h_a_to_b_kj_per_mol": 171, "delta_g_a_to_b_kj_per_mol": 169, "b_at_equilibrium": "<1"}
{"tautomer_a": "NC(=O)C(O)C(=O)CC1CCC1", "tautomer_b": "NC(O)C(O)C(=O)C=C1CCC1", "delta_h_a_to_b_kj_per_mol": 107, "delta_g_a_to_b_kj_per_mol": 107, "b_at_equilibrium": "<1"}
{"tautomer_a": "NC(=O)C(O)C(=O)CC1CCC1", "tautomer_b": "NC(O)=C(O)C(O)CC1=CCC1", "delta_h_a_to_b_kj_per_mol": 168, "delta_g_a_to_b_kj_per_mol": 169, "b_at_equilibrium": "<1"}
{"tautomer_a": "NC(=O)C(O)C(=O)CC1CCC1", "tautomer_b": "NC(O)=C(O)C(O)=CC1CCC1", "delta_h_a_to_b_kj_per_mol": 136, "delta_g_a_to_b_kj_per_mol": 135, "b_at_equilibrium": "<1"}